Conformers (calculated, gas phase, atoms numbered as in the SMILES, hydrogens last, machine-learned potential, ±0.4 kJ/mol)

C=CCCOc1cnccn1

conformer: shape | energy above the lowest (kJ/mol)
1: C1-C2-C3-C4 118°; C2-C3-C4-O5 65°; C3-C4-O5-C6 180°; C4-O5-C6-C7 -178° | 0.00
2: C1-C2-C3-C4 -117°; C2-C3-C4-O5 -177°; C3-C4-O5-C6 180°; C4-O5-C6-C7 179° | 0.23
3: C1-C2-C3-C4 115°; C2-C3-C4-O5 180°; C3-C4-O5-C6 -82°; C4-O5-C6-C7 180° | 0.72
4: C1-C2-C3-C4 123°; C2-C3-C4-O5 -66°; C3-C4-O5-C6 179°; C4-O5-C6-C7 179° | 0.94
5: C1-C2-C3-C4 114°; C2-C3-C4-O5 173°; C3-C4-O5-C6 81°; C4-O5-C6-C7 -179° | 1.14

C=CCCOc1nccnc1C(=O)CP(C)C

1: C1-C2-C3-C4 -115°; C2-C3-C4-O5 -177°; C3-C4-O5-C6 -179°; C4-O5-C6-N7 -2°; N10-C11-C12-O13 143° | 0.00
2: C1-C2-C3-C4 -3°; C2-C3-C4-O5 -71°; C3-C4-O5-C6 177°; C4-O5-C6-N7 -4°; N10-C11-C12-O13 141° | 0.11
3: C1-C2-C3-C4 -119°; C2-C3-C4-O5 -60°; C3-C4-O5-C6 176°; C4-O5-C6-N7 5°; N10-C11-C12-O13 -149° | 0.66
4: C1-C2-C3-C4 114°; C2-C3-C4-O5 171°; C3-C4-O5-C6 80°; C4-O5-C6-N7 3°; N10-C11-C12-O13 -145° | 5.12
5: C1-C2-C3-C4 0°; C2-C3-C4-O5 -180°; C3-C4-O5-C6 180°; C4-O5-C6-N7 1°; N10-C11-C12-O13 -148° | 5.25